Calculated geometry (isolated molecules, Å, at the energy minimum):

**O=C(O)[C@@H]1CCC[C@H](C(F)(F)F)N1, C7H10F3NO2**

Rotational constants (GHz): 1.401, 0.488, 0.394

23
C7H10F3NO2
O -1.714 2.361 1.455
C -0.619 1.903 1.643
O 0.272 2.455 2.488
C -0.106 0.626 1.021
C 1.369 0.656 0.643
C 1.751 -0.686 0.028
C 0.835 -1.035 -1.139
C -0.621 -0.972 -0.695
C -1.558 -1.239 -1.855
F -1.399 -2.489 -2.307
F -2.839 -1.114 -1.477
F -1.366 -0.415 -2.882
N -0.909 0.341 -0.153
H -0.163 3.228 2.870
H -0.232 -0.142 1.806
H 1.973 0.865 1.524
H 1.528 1.460 -0.078
H 2.788 -0.668 -0.306
H 1.677 -1.464 0.793
H 1.060 -2.029 -1.524
H 0.976 -0.316 -1.947
H -0.815 -1.781 0.027
H -1.890 0.456 0.065

**CO/N=C/C=C/c1cccs1, C8H9NOS**

Rotational constants (GHz): 4.203, 0.307, 0.287

20
C8H9NOS
C 2.998 3.995 -0.159
O 2.273 3.101 0.670
N 1.638 2.168 -0.142
C 0.963 1.340 0.569
C 0.226 0.286 -0.084
C -0.499 -0.612 0.607
C -1.268 -1.699 0.042
C -2.021 -2.614 0.739
C -2.665 -3.561 -0.098
C -2.392 -3.351 -1.420
S -1.356 -2.008 -1.653
H 3.753 3.461 -0.733
H 3.473 4.701 0.515
H 2.326 4.520 -0.837
H 0.944 1.430 1.652
H 0.284 0.251 -1.165
H -0.531 -0.541 1.689
H -2.102 -2.598 1.815
H -3.298 -4.357 0.260
H -2.744 -3.912 -2.269

**CO/N=C\C=C\c1cccs1, C8H9NOS**

Rotational constants (GHz): 2.946, 0.373, 0.332

20
C8H9NOS
C -2.370 1.574 3.522
O -1.674 1.112 2.375
N -2.056 1.900 1.293
C -1.448 1.550 0.215
C -0.473 0.494 0.062
C 0.088 0.237 -1.135
C 1.077 -0.781 -1.409
C 1.658 -1.046 -2.627
C 2.600 -2.105 -2.578
C 2.721 -2.629 -1.322
S 1.695 -1.843 -0.199
H -2.063 0.922 4.335
H -3.446 1.503 3.371
H -2.099 2.604 3.746
H -1.723 2.141 -0.650
H -0.207 -0.078 0.940
H -0.205 0.833 -1.993
H 1.409 -0.493 -3.521
H 3.159 -2.460 -3.428
H 3.357 -3.435 -0.997